Computed reaction thermochemistry (gas phase, 298.15 K, ±0.7 kcal/mol):

reaction: type | reaction enthalpy (kcal/mol) | ΔG (kcal/mol) | log10 K
- CC (ethane) + CC(=O)NCC(OC=O)C(C)(C)C ⇌ CC(=O)NCC(OC(C)=O)C(C)(C)C + C (methane): reverse of the exchange of groups with methane | -10.2 | -10.0 | 7.4
- CC(=O)NCCOC(C)=O + CC(C)(C)C (neopentane) ⇌ CC(=O)NCC(OC(C)=O)C(C)(C)C + C (methane): reverse of the exchange of groups with methane | -4.8 | -3.5 | 2.5
- CC(=O)NCC(O)C(C)(C)C + CC(=O)O (acetic acid) ⇌ CC(=O)NCC(OC(C)=O)C(C)(C)C + O (water): reverse of the hydrolysis of the C(=O)-O bond | -4.2 | -3.0 | 2.2
- CC(=O)O (acetic acid) + CC(=O)OC(CN)C(C)(C)C ⇌ CC(=O)NCC(OC(C)=O)C(C)(C)C + O (water): reverse of the hydrolysis of the C(=O)-N bond | -6.9 | -4.9 | 3.6
- CC (ethane) + O=COC(Br)CC1CCC1 ⇌ CC(=O)OC(Br)CC1CCC1 + C (methane): reverse of the exchange of groups with methane | -10.7 | -10.5 | 7.7
- CC(=O)OC(N)CC1CCC1 + Br (hydrogen bromide) ⇌ CC(=O)OC(Br)CC1CCC1 + N (ammonia): reverse of the exchange of bromine for amino | 1.5 | 0.9 | -0.6
- CCC(C)CC(Br)OC(C)=O ⇌ CC(=O)OC(Br)CC1CCC1 + [H][H] (hydrogen): reverse of the opening of the four-membered ring with hydrogen | 34.2 | 26.4 | -19.4
- CC(=O)OC(Cl)CC1CCC1 + Br (hydrogen bromide) ⇌ CC(=O)OC(Br)CC1CCC1 + Cl (hydrogen chloride): reverse of the exchange of bromine for chlorine | -1.5 | -1.6 | 1.2
- CC(=O)OC(Br)COc1ccccc1[N+](=O)[O-] + O (water) ⇌ CC(=O)OC(Br)COc1ccccc1 + O[N+](=O)[O-] (nitric acid): reverse of the nitration of the aromatic ring with nitric acid | 25.4 | 23.5 | -17.2
- CC(=O)OC(Cl)COc1ccccc1 + Br (hydrogen bromide) ⇌ CC(=O)OC(Br)COc1ccccc1 + Cl (hydrogen chloride): reverse of the exchange of bromine for chlorine | -1.5 | -1.4 | 1.0
- CC(=O)OC=COc1ccccc1 + Br (hydrogen bromide) ⇌ CC(=O)OC(Br)COc1ccccc1: reverse of the loss of hydrogen bromide | -17.1 | -6.0 | 4.4
- CC(=O)OC(Cl)(Br)COc1ccccc1 + Cl (hydrogen chloride) ⇌ CC(=O)OC(Br)COc1ccccc1 + ClCl (chlorine): reverse of the chlorination of a saturated carbon | 22.2 | 20.1 | -14.8
- CC(=O)OC(C#N)CC(F)(F)Cl + Cl (hydrogen chloride) ⇌ CC(=O)OC(C#N)CC(F)F + ClCl (chlorine): reverse of the chlorination of a saturated carbon | 28.1 | 27.0 | -19.8
- C#N (hydrogen cyanide) + CC(=O)OC(C)CC(F)F ⇌ CC(=O)OC(C#N)CC(F)F + C (methane): reverse of the exchange of groups with methane | -1.0 | -0.8 | 0.6
- CC(=O)OC(C)C#N + CC(F)F ⇌ CC(=O)OC(C#N)CC(F)F + C (methane): reverse of the exchange of groups with methane | 0.5 | 2.6 | -1.9
- CC(=O)O (acetic acid) + N#CC(O)CC(F)F ⇌ CC(=O)OC(C#N)CC(F)F + O (water): reverse of the hydrolysis of the C(=O)-O bond | -1.3 | 0.2 | -0.1
- CC(=O)O (acetic acid) + N#CC(O)CCCl ⇌ CC(=O)OC(C#N)CCCl + O (water): reverse of the hydrolysis of the C(=O)-O bond | -1.6 | 0.0 | 0.0
- N#CC(CCCl)OC(=O)CCl + Cl (hydrogen chloride) ⇌ CC(=O)OC(C#N)CCCl + ClCl (chlorine): reverse of the chlorination of a saturated carbon | 22.5 | 21.4 | -15.7
- CC(=O)OCC#N + CCCCl ⇌ CC(=O)OC(C#N)CCCl + C (methane): reverse of the exchange of groups with methane | -6.1 | -3.5 | 2.6
- CC(=O)OC(C#N)C(Cl)CCl + Cl (hydrogen chloride) ⇌ CC(=O)OC(C#N)CCCl + ClCl (chlorine): reverse of the chlorination of a saturated carbon | 26.2 | 25.5 | -18.7
- CC(=O)OC(CCl)B(O)O + Cl (hydrogen chloride) ⇌ CC(=O)OC(C)B(O)O + ClCl (chlorine): reverse of the chlorination of a saturated carbon | 28.0 | 27.5 | -20.1
- CC(=O)O (acetic acid) + CC(O)B(O)O ⇌ CC(=O)OC(C)B(O)O + O (water): reverse of the hydrolysis of the C(=O)-O bond | -4.0 | -1.9 | 1.4
- CC (ethane) + CC(=O)OCB(O)O ⇌ CC(=O)OC(C)B(O)O + C (methane): reverse of the exchange of groups with methane | -5.4 | -3.7 | 2.7
- CC(=O)OC(C)(Cl)B(O)O + Cl (hydrogen chloride) ⇌ CC(=O)OC(C)B(O)O + ClCl (chlorine): reverse of the chlorination of a saturated carbon | 32.6 | 31.6 | -23.2
- CC(=O)OC(C)Cl + Br (hydrogen bromide) ⇌ CC(=O)OC(C)Br + Cl (hydrogen chloride): reverse of the exchange of bromine for chlorine | -1.2 | -1.2 | 0.9
- CC(=O)OC(Br)CCl + Cl (hydrogen chloride) ⇌ CC(=O)OC(C)Br + ClCl (chlorine): reverse of the chlorination of a saturated carbon | 26.3 | 25.9 | -18.9
- C=COC(C)=O (vinyl acetate) + Br (hydrogen bromide) ⇌ CC(=O)OC(C)Br: reverse of the loss of hydrogen bromide | -18.6 | -7.7 | 5.7
- CC (ethane) + CC(Br)OC=O ⇌ CC(=O)OC(C)Br + C (methane): reverse of the exchange of groups with methane | -10.7 | -10.4 | 7.6
- CC(=O)OC(C)(Cl)C(C)C + Cl (hydrogen chloride) ⇌ CC(=O)OC(C)C(C)C + ClCl (chlorine): reverse of the chlorination of a saturated carbon | 28.1 | 26.7 | -19.6
- CC(=O)O (acetic acid) + CC(C)C(C)O ⇌ CC(=O)OC(C)C(C)C + O (water): reverse of the hydrolysis of the C(=O)-O bond | -4.5 | -3.2 | 2.3
- CC(=O)OC(C)C + CCC (propane) ⇌ CC(=O)OC(C)C(C)C + C (methane): reverse of the exchange of groups with methane | -3.7 | -1.9 | 1.4
- CC(=O)OC(CCl)C(C)C + Cl (hydrogen chloride) ⇌ CC(=O)OC(C)C(C)C + ClCl (chlorine): reverse of the chlorination of a saturated carbon | 27.7 | 26.9 | -19.7